## Bonds broken and formed (computed, isolated molecules, 298.15 K, bond dissociation enthalpies in kJ/mol, ±1.9 kJ/mol)

C=CC(C)(C)CC#N + hydrogen ([H][H]) -> C=CC(C)CC#N + methane (C)
Broken: C-C in C=CC(C)(C)CC#N 313.6, H-H in hydrogen ([H][H]) 435.4
Formed: C-H in C=CC(C)CC#N 353.8, C-H in methane (C) 438.0
ΔH = 749.0 - 791.8 = -42.8 kJ/mol